Computed reaction enthalpies from bond strengths (isolated molecules, 298.15 K, bond dissociation enthalpies in kcal/mol, ±0.6 kcal/mol):

C=CC#CCCCl + methane, C → CCCCl + vinylacetylene, C#CC=C
Broken: C-C in C=CC#CCCCl 122.3, C-H in methane, C 104.7
Formed: C-C in CCCCl 89.6, C-H in vinylacetylene, C#CC=C 131.4
ΔH = 227.0 - 221.0 = 6.0 kcal/mol

O=C(C=C(O)C1CC1)Cc1ccc([N+](=O)[O-])cc1 + hydrogen fluoride, F → O=[N+]([O-])c1ccc(CF)cc1 + O=CC=C(O)C1CC1
Broken: C-C in O=C(C=C(O)C1CC1)Cc1ccc([N+](=O)[O-])cc1 77.0, F-H in hydrogen fluoride, F 136.3
Formed: C-F in O=[N+]([O-])c1ccc(CF)cc1 97.9, C-H in O=CC=C(O)C1CC1 93.8
ΔH = 213.3 - 191.7 = 21.6 kcal/mol

CS(=O)CCC(F)(F)F + methane, C → CCCS(C)=O + fluoroform, FC(F)F
Broken: C-C in CS(=O)CCC(F)(F)F 99.1, C-H in methane, C 104.7
Formed: C-C in CCCS(C)=O 88.3, C-H in fluoroform, FC(F)F 106.6
ΔH = 203.8 - 194.9 = 8.9 kcal/mol

CCOC(=O)c1cccc(NC(C)=O)c1 + hydrogen bromide, Br → CC(=O)Nc1cccc(C(=O)OCBr)c1 + methane, C
Broken: C-C in CCOC(=O)c1cccc(NC(C)=O)c1 90.2, Br-H in hydrogen bromide, Br 87.2
Formed: C-Br in CC(=O)Nc1cccc(C(=O)OCBr)c1 66.5, C-H in methane, C 104.7
ΔH = 177.4 - 171.2 = 6.2 kcal/mol